Calculated tautomeric equilibria (isolated molecules, 298.15 K, ±0.02 eV):

tautomer A: tautomer B, ΔH (A to B) (eV), ΔG (A to B) (eV)
- CS(=O)(=O)CNC(O)=C(N)Cc1ccccc1: CS(=O)(=O)CNC(=O)C(N)Cc1ccccc1, -1.043, -1.038
- CS(=O)(=O)CN=C(O)C(N)Cc1ccccc1: CS(=O)(=O)CNC(=O)C(N)Cc1ccccc1, -0.598, -0.583
- CS(=O)(=O)CNC(O)C(=N)Cc1ccccc1: CS(=O)(=O)CNC(=O)C(N)Cc1ccccc1, -1.123, -1.126
- CS(=O)(=O)CNC(O)C(N)=Cc1ccccc1: CS(=O)(=O)CNC(=O)C(N)Cc1ccccc1, -1.115, -1.100
- S=C1C=CCC(NCBr)=C1: Sc1cccc(NCBr)c1, -0.787, -0.807
- SC1=CC(=NCBr)C=CC1: Sc1cccc(NCBr)c1, -1.051, -1.057
- SC1=CC=CC(=NCBr)C1: Sc1cccc(NCBr)c1, -1.115, -1.105
- S=C1CC=CC(=NCBr)C1: Sc1cccc(NCBr)c1, -1.331, -1.346
- C=C(O)NCSCc1ccco1: CC(=O)NCSCc1ccco1, -1.181, -1.231
- CC(O)=NCSCc1ccco1: CC(=O)NCSCc1ccco1, -0.593, -0.630
- O=c1nc(C2CC2)cc[nH]1: Oc1nccc(C2CC2)n1, -0.098, -0.084
- OC1=NC=CC(=C2CC2)N1: Oc1nccc(C2CC2)n1, -1.270, -1.230
- OC1=NC(=C2CC2)C=CN1: Oc1nccc(C2CC2)n1, -1.355, -1.295
- O=c1nccc(C2CC2)[nH]1: Oc1nccc(C2CC2)n1, -0.227, -0.211
- CS(=O)(=O)CCCC=[N+]([O-])O: CS(=O)(=O)CCCC[N+](=O)[O-], -0.534, -0.506